**Computed enthalpies of homolysis of OCCCN=C=S (isolated molecules, 298.15 K, ±1.8 kJ/mol)**

{"bond": "O-H", "radicals_formed": "[O]CCCN=C=S + [H] (hydrogen atom)", "enthalpy_of_homolysis_kj_per_mol": 438}
{"bond": "C-H", "radicals_formed": "OC[CH]CN=C=S + [H] (hydrogen atom)", "enthalpy_of_homolysis_kj_per_mol": 422}
{"bond": "C-H", "radicals_formed": "O[CH]CCN=C=S + [H] (hydrogen atom)", "enthalpy_of_homolysis_kj_per_mol": 395}
{"bond": "C-O", "radicals_formed": "[OH] (hydroxyl radical) + [CH2]CCN=C=S", "enthalpy_of_homolysis_kj_per_mol": 393}
{"bond": "C-H", "radicals_formed": "OCC[CH]N=C=S + [H] (hydrogen atom)", "enthalpy_of_homolysis_kj_per_mol": 375}
{"bond": "C-C", "radicals_formed": "[CH2]O + [CH2]CN=C=S", "enthalpy_of_homolysis_kj_per_mol": 367}
{"bond": "C-C", "radicals_formed": "[CH2]CO + [CH2]N=C=S", "enthalpy_of_homolysis_kj_per_mol": 339}
{"bond": "C-N", "radicals_formed": "[CH2]CCO + [N]=C=S", "enthalpy_of_homolysis_kj_per_mol": 312}